Bonds broken and formed (calculated, gas phase, 298.15 K, bond dissociation enthalpies in kJ/mol, machine-learned potential, ±2 kJ/mol)

COC(=O)CN=CCC#N + F -> COC(=O)CN=CCF + C#N; broken C-C in COC(=O)CN=CCC#N 453.1, F-H in F 570.3; formed C-F in COC(=O)CN=CCF 416.8, C-H in C#N 528.3; ΔH 1023.4 - 945.1 = 78.3 kJ/mol

COC(=O)CN=CN + O -> COC(=O)CN=CO + N; broken C-N in COC(=O)CN=CN 415.1, O-H in O 496.4; formed C-O in COC(=O)CN=CO 452.8, N-H in N 448.6; ΔH 911.5 - 901.4 = 10.1 kJ/mol

COC(=O)CN=Cc1ccco1 + ClCl -> Cl + O=C(CN=Cc1ccco1)OCCl; broken H-C in COC(=O)CN=Cc1ccco1 416.6, Cl-Cl in ClCl 242.0; formed H-Cl in Cl 431.1, C-Cl in O=C(CN=Cc1ccco1)OCCl 338.8; ΔH 658.6 - 769.9 = -111.3 kJ/mol